Computed effects of one substituent (gas phase, 298.15 K, from a machine-learned potential, ±0.5 kcal/mol):

**Bond dissociation enthalpy**

| substituent | molecule | product | bond dissociation enthalpy (kcal/mol) |
| --- | --- | --- | --- |
| silyl | O=CN(C[SiH3])CC(F)(F)F | O=C[N]C[SiH3] + [CH2]C(F)(F)F | 87.8 |
| H | CN(C=O)CC(F)(F)F | C[N]C=O + [CH2]C(F)(F)F | 93.5 |
| carboxymethyl | O=CN(CCC(=O)O)CC(F)(F)F | O=C[N]CCC(=O)O + [CH2]C(F)(F)F | 93.9 |
| oxiranyl | O=CN(CC1CO1)CC(F)(F)F | O=C[N]CC1CO1 + [CH2]C(F)(F)F | 95.2 |
| hydroxy | O=CN(CO)CC(F)(F)F | O=C[N]CO + [CH2]C(F)(F)F | 94.1 |
| hydroxymethyl | O=CN(CCO)CC(F)(F)F | O=C[N]CCO + [CH2]C(F)(F)F | 93.4 |
| 4-cyanophenyl | N#Cc1ccc(CN(C=O)CC(F)(F)F)cc1 | N#Cc1ccc(C[N]C=O)cc1 + [CH2]C(F)(F)F | 94.5 |
| 2-hydroxyethyl | O=CN(CCCO)CC(F)(F)F | O=C[N]CCCO + [CH2]C(F)(F)F | 91.9 |

| substituent | molecule | product | bond dissociation enthalpy (kcal/mol) |
| --- | --- | --- | --- |
| mercapto | NC(C(=O)NCS)C(F)(F)F | N[C](C(=O)NCS)C(F)(F)F + [H] | 82.8 |
| acetoxy | CC(=O)OCNC(=O)C(N)C(F)(F)F | CC(=O)OCNC(=O)[C](N)C(F)(F)F + [H] | 88.1 |
| carboxy | NC(C(=O)NCC(=O)O)C(F)(F)F | N[C](C(=O)NCC(=O)O)C(F)(F)F + [H] | 83.3 |
| trimethylsilyl | C[Si](C)(C)CNC(=O)C(N)C(F)(F)F | C[Si](C)(C)CNC(=O)[C](N)C(F)(F)F + [H] | 83.5 |
| methylsulfonyl | CS(=O)(=O)CNC(=O)C(N)C(F)(F)F | CS(=O)(=O)CNC(=O)[C](N)C(F)(F)F + [H] | 87.9 |
| vinyl | C=CCNC(=O)C(N)C(F)(F)F | C=CCNC(=O)[C](N)C(F)(F)F + [H] | 82.8 |
| dimethylamino | CN(C)CNC(=O)C(N)C(F)(F)F | CN(C)CNC(=O)[C](N)C(F)(F)F + [H] | 83.5 |
| carbamoyl | NC(=O)CNC(=O)C(N)C(F)(F)F | N[C](C(=O)NCC(N)=O)C(F)(F)F + [H] | 84.8 |

**Hydrogenation of the C=C bond with [H][H]**

| substituent | molecule | product | reaction enthalpy (kcal/mol) |
| --- | --- | --- | --- |
| 4-chlorophenyl | C=CC(OC(=O)CC(C)=O)c1ccc(Cl)cc1 | CCC(OC(=O)CC(C)=O)c1ccc(Cl)cc1 | -31.0 |
| cyanomethyl | C=CC(CC#N)OC(=O)CC(C)=O | CCC(CC#N)OC(=O)CC(C)=O | -32.0 |
| methoxy | C=CC(OC)OC(=O)CC(C)=O | CCC(OC)OC(=O)CC(C)=O | -32.9 |
| cyclobutyl | C=CC(OC(=O)CC(C)=O)C1CCC1 | CCC(OC(=O)CC(C)=O)C1CCC1 | -31.1 |
| dimethylphosphino | C=CC(OC(=O)CC(C)=O)P(C)C | CCC(OC(=O)CC(C)=O)P(C)C | -29.8 |
| H | C=CCOC(=O)CC(C)=O | CCCOC(=O)CC(C)=O | -32.1 |